Vibrations, computed (gas phase, harmonic)

CC(C)(C)[C@H]1C[C@@H]2CCC[C@@]2(CCCc2ccc3[nH]nnc3c2)C1, C21H31N3

Frequencies (harmonic, cm-1): 20, 38, 49, 53, 72, 84, 113, 128, 159, 172, 213, 228, 241, 248, 255, 260, 275, 287, 298, 308, 318, 345, 366, 386, 390, 412, 427, 439, 463, 471, 476, 502, 524, 530, 584, 610, 619, 649, 654, 701, 726, 747, 766, 780, 791, 805, 818, 838, 845, 857, 884, 899, 901, 923, 946, 947, 948, 957, 966, 973, 976, 988, 996, 1007, 1012, 1016, 1034, 1037, 1048, 1060, 1063, 1081, 1102, 1130, 1140, 1150, 1159, 1161, 1167, 1175, 1196, 1222, 1230, 1241, 1243, 1258, 1261, 1273, 1282, 1283, 1290, 1294, 1299, 1312, 1324, 1329, 1333, 1338, 1345, 1361, 1366, 1370, 1380, 1397, 1401, 1403, 1405, 1413, 1419, 1428, 1481, 1487, 1488, 1489, 1491, 1494, 1496, 1498, 1504, 1507, 1509, 1513, 1520, 1522, 1523, 1533, 1638, 1674, 2970, 3019, 3021, 3023, 3030, 3033, 3035, 3037, 3040, 3046, 3052, 3055, 3062, 3073, 3084, 3085, 3090, 3091, 3095, 3096, 3097, 3099, 3102, 3103, 3107, 3111, 3113, 3171, 3194, 3204, 3677
Zero-point energy: 307.7 kcal/mol
Entropy at 298.15 K (vibrations below 60 cm^-1 counted as 60): 635.4 J/(mol K)
Rotational constants (GHz): 0.347, 0.202, 0.156

C[Si](C)(C)NC(=O)/C(=C/C1CC1)c1ccccc1, C15H21NOSi

Frequencies (harmonic, cm-1): 21, 33, 37, 53, 64, 76, 95, 125, 132, 139, 154, 159, 174, 178, 196, 198, 238, 264, 280, 285, 334, 380, 409, 415, 476, 550, 582, 596, 627, 629, 682, 684, 704, 707, 716, 742, 765, 769, 781, 793, 804, 831, 835, 866, 870, 872, 891, 892, 897, 937, 967, 976, 993, 1008, 1016, 1030, 1051, 1055, 1080, 1096, 1136, 1173, 1180, 1198, 1207, 1214, 1233, 1253, 1286, 1288, 1295, 1306, 1347, 1356, 1422, 1452, 1453, 1463, 1465, 1469, 1472, 1474, 1476, 1482, 1511, 1532, 1621, 1648, 1676, 1722, 3027, 3030, 3031, 3109, 3110, 3111, 3112, 3130, 3131, 3147, 3149, 3152, 3176, 3179, 3188, 3189, 3197, 3208, 3235, 3248, 3594
Zero-point energy: 203.7 kcal/mol
Entropy at 298.15 K (vibrations below 60 cm^-1 counted as 60): 622.0 J/(mol K)
Rotational constants (GHz): 0.480, 0.246, 0.184

C[Si](C)(C)NC(=O)/C(=C\C1CC1)c1ccccc1, C15H21NOSi

Frequencies (harmonic, cm-1): 18, 34, 44, 54, 68, 85, 96, 104, 137, 145, 156, 161, 180, 188, 201, 205, 241, 265, 285, 289, 324, 377, 412, 435, 469, 510, 571, 578, 627, 638, 660, 682, 702, 706, 713, 743, 768, 776, 783, 805, 817, 838, 847, 862, 871, 871, 885, 891, 896, 933, 950, 971, 991, 1002, 1007, 1018, 1050, 1053, 1076, 1099, 1143, 1173, 1200, 1204, 1206, 1212, 1226, 1283, 1286, 1288, 1295, 1309, 1346, 1356, 1401, 1452, 1453, 1463, 1464, 1468, 1472, 1474, 1480, 1482, 1511, 1530, 1622, 1648, 1671, 1713, 3027, 3030, 3031, 3109, 3110, 3111, 3112, 3116, 3130, 3131, 3143, 3149, 3176, 3179, 3189, 3197, 3208, 3231, 3237, 3249, 3596
Zero-point energy: 203.7 kcal/mol
Entropy at 298.15 K (vibrations below 60 cm^-1 counted as 60): 620.5 J/(mol K)
Rotational constants (GHz): 0.377, 0.296, 0.187

C#CCCC(=O)C[C@H](O)[C@@H]1CO1, C9H12O3

Frequencies (harmonic, cm-1): 20, 48, 69, 78, 91, 112, 157, 236, 257, 278, 295, 331, 379, 465, 469, 493, 543, 632, 646, 653, 704, 729, 769, 846, 896, 918, 928, 966, 1009, 1031, 1046, 1100, 1108, 1111, 1132, 1164, 1174, 1189, 1234, 1258, 1284, 1307, 1319, 1350, 1387, 1412, 1423, 1453, 1459, 1466, 1484, 1530, 1763, 2178, 3032, 3044, 3068, 3075, 3083, 3097, 3111, 3129, 3170, 3228, 3464, 3765
Zero-point energy: 122.4 kcal/mol
Entropy at 298.15 K (vibrations below 60 cm^-1 counted as 60): 478.1 J/(mol K)
Rotational constants (GHz): 2.627, 0.335, 0.327

Fc1c[nH]c2cc(Br)ccc12, C8H5BrFN

Frequencies (harmonic, cm-1): 84, 168, 205, 236, 254, 276, 329, 416, 425, 506, 588, 598, 606, 608, 754, 756, 775, 790, 817, 859, 908, 963, 1073, 1094, 1100, 1160, 1248, 1268, 1314, 1361, 1368, 1449, 1490, 1518, 1606, 1639, 1667, 3203, 3207, 3219, 3284, 3699
Zero-point energy: 69.9 kcal/mol
Entropy at 298.15 K (vibrations below 60 cm^-1 counted as 60): 394.3 J/(mol K)
Rotational constants (GHz): 2.662, 0.362, 0.319